Calculated positions (nm), relaxed molecules. Atoms in the order of the SMILES, hydrogens last

atom x y z
O1 0.1320 0.1193 0.0721
C2 0.1392 0.0028 0.0439
C3 0.1629 -0.1090 0.1420
C4 0.1034 -0.0759 0.2763
F5 -0.0350 -0.0706 0.2637
O6 0.1302 -0.0444 -0.0827
C7 0.0906 0.0445 -0.1845
O8 0.1577 0.0518 -0.2821
C9 -0.0409 0.1149 -0.1627
C10 -0.1411 0.0336 -0.0857
C11 -0.2796 0.0243 -0.1313
O12 -0.1880 -0.0835 -0.1525
H13 0.2708 -0.1220 0.1518
H14 0.1217 -0.2016 0.1026
H15 0.1270 -0.1529 0.3496
H16 0.1369 0.0213 0.3116
H17 -0.0199 0.2080 -0.1098
H18 -0.0789 0.1389 -0.2617
H19 -0.1220 0.0193 0.0200
H20 -0.3092 0.0772 -0.2210
H21 -0.3579 0.0041 -0.0595

Bonds of each atom but hydrogen, with their lengths:
O1: C2 0.1201
C2: O1 0.1201, C3 0.1506, O6 0.1354
C3: C2 0.1506, C4 0.1506, H13 0.1091, H14 0.1087
C4: C3 0.1506, F5 0.1391, H15 0.1089, H16 0.1087
F5: C4 0.1391
O6: C2 0.1354, C7 0.1408
C7: O6 0.1408, O8 0.1187, C9 0.1507
O8: C7 0.1187
C9: C7 0.1507, C10 0.1503, H17 0.1091, H18 0.1087
C10: C9 0.1503, C11 0.1461, O12 0.1427, H19 0.1084
C11: C10 0.1461, O12 0.1430, H20 0.1083, H21 0.1081
O12: C10 0.1427, C11 0.1430

Double bonds: O1=C2, C7=O8

SMILES: O=C(CCF)OC(=O)C[C@H]1CO1

atom x y z
N1 0.0546 0.1014 -0.1638
C2 -0.0764 0.0413 -0.1376
C3 -0.0951 0.0139 0.0102
O4 -0.0730 0.1359 0.0785
C5 -0.0124 -0.0990 0.0716
O6 -0.0732 -0.1269 0.1956
C7 0.1371 -0.0739 0.0985
O8 0.1814 -0.1033 0.2071
O9 0.2135 -0.0305 0.0008
H10 0.0695 0.1139 -0.2629
H11 0.0582 0.1929 -0.1204
H12 -0.0834 -0.0526 -0.1924
H13 -0.1584 0.1056 -0.1703
H14 -0.1988 -0.0185 0.0235
H15 -0.0860 0.1182 0.1722
H16 -0.0180 -0.1864 0.0055
H17 0.0009 -0.1436 0.2559
H18 0.1593 0.0121 -0.0721

Bonds of each atom but hydrogen, with their lengths:
N1: C2 0.1465, H10 0.1010, H11 0.1013
C2: N1 0.1465, C3 0.1515, H12 0.1089, H13 0.1092
C3: C2 0.1515, O4 0.1416, C5 0.1528, H14 0.1095
O4: C3 0.1416, H15 0.0962
C5: C3 0.1528, O6 0.1409, C7 0.1540, H16 0.1097
O6: C5 0.1409, H17 0.0970
C7: C5 0.1540, O8 0.1209, O9 0.1314
O8: C7 0.1209
O9: C7 0.1314, H18 0.1003

Double bond: C7=O8

SMILES: NC[C@H](O)[C@H](O)C(=O)O

atom x y z
C1 -0.3163 -0.2067 -0.3017
C2 -0.2860 -0.1132 -0.2314
C3 -0.2527 -0.0027 -0.1478
C4 -0.1267 0.0322 -0.1171
C5 -0.0068 -0.0371 -0.1652
C6 0.1194 0.0432 -0.1884
C7 0.1134 -0.0516 -0.0731
C8 0.1076 -0.0024 0.0674
C9 0.1808 0.1085 0.1090
C10 0.1761 0.1524 0.2410
C11 0.0969 0.0841 0.3319
Cl12 0.0898 0.1381 0.4964
C13 0.0228 -0.0270 0.2933
C14 0.0287 -0.0693 0.1612
H15 -0.3429 -0.2887 -0.3637
H16 -0.3352 0.0548 -0.1080
H17 -0.1119 0.1174 -0.0519
H18 -0.0250 -0.1197 -0.2324
H19 0.1134 0.1488 -0.1662
H20 0.1804 0.0175 -0.2735
H21 0.1670 -0.1448 -0.0858
H22 0.2427 0.1613 0.0377
H23 0.2331 0.2384 0.2731
H24 -0.0387 -0.0785 0.3655
H25 -0.0297 -0.1549 0.1300

Bonds of each atom but hydrogen, with their lengths:
C1: C2 0.1208, H15 0.1062
C2: C1 0.1208, C3 0.1425
C3: C2 0.1425, C4 0.1343, H16 0.1082
C4: C3 0.1343, C5 0.1466, H17 0.1083
C5: C4 0.1466, C6 0.1514, C7 0.1521, H18 0.1080
C6: C5 0.1514, C7 0.1494, H19 0.1081, H20 0.1078
C7: C5 0.1521, C6 0.1494, C8 0.1490, H21 0.1083
C8: C7 0.1490, C9 0.1392, C14 0.1396
C9: C8 0.1392, C10 0.1392, H22 0.1082
C10: C9 0.1392, C11 0.1386, H23 0.1081
C11: C10 0.1386, Cl12 0.1733, C13 0.1390
Cl12: C11 0.1733
C13: C11 0.1390, C14 0.1388, H24 0.1079
C14: C8 0.1396, C13 0.1388, H25 0.1082

Double bond: C3=C4
Triple bond: C1#C2
Aromatic bonds: C8:C9, C8:C14, C9:C10, C10:C11, C11:C13, C13:C14

SMILES: C#C/C=C\[C@H]1C[C@H]1c1ccc(Cl)cc1

atom x y z
C1 0.2598 0.0607 0.1202
Si2 0.1592 -0.0354 -0.0038
C3 0.2147 0.0019 -0.1778
C4 0.1710 -0.2186 0.0286
C5 -0.0190 0.0185 0.0156
C6 -0.0707 0.1108 0.1043
C7 -0.2105 0.1284 0.0933
C8 -0.2649 0.0488 -0.0045
C9 -0.4069 0.0442 -0.0401
O10 -0.4930 0.1101 0.0125
O11 -0.4321 -0.0431 -0.1399
S12 -0.1447 -0.0463 -0.0815
H13 0.2268 0.0404 0.2222
H14 0.3651 0.0330 0.1131
H15 0.2524 0.1682 0.1030
H16 0.1532 -0.0514 -0.2506
H17 0.2072 0.1085 -0.1996
H18 0.3183 -0.0288 -0.1929
H19 0.1086 -0.2747 -0.0412
H20 0.2738 -0.2532 0.0169
H21 0.1384 -0.2430 0.1297
H22 -0.0094 0.1642 0.1754
H23 -0.2704 0.1955 0.1527
H24 -0.5271 -0.0387 -0.1560

Bonds of each atom but hydrogen, with their lengths:
C1: Si2 0.1864, H13 0.1091, H14 0.1091, H15 0.1091
Si2: C1 0.1864, C3 0.1864, C4 0.1864, C5 0.1872
C3: Si2 0.1864, H16 0.1092, H17 0.1091, H18 0.1091
C4: Si2 0.1864, H19 0.1091, H20 0.1091, H21 0.1090
C5: Si2 0.1872, C6 0.1381, S12 0.1715
C6: C5 0.1381, C7 0.1413, H22 0.1080
C7: C6 0.1413, C8 0.1373, H23 0.1078
C8: C7 0.1373, C9 0.1465, S12 0.1715
C9: C8 0.1465, O10 0.1205, O11 0.1350
O10: C9 0.1205
O11: C9 0.1350, H24 0.0965
S12: C5 0.1715, C8 0.1715

Double bond: C9=O10
Aromatic bonds: C5:C6, C5:S12, C6:C7, C7:C8, C8:S12

SMILES: C[Si](C)(C)c1ccc(C(=O)O)s1

atom x y z
C1 0.2931 0.1201 -0.1163
C2 0.2489 0.0335 -0.0243
C3 0.3331 -0.0090 0.0924
C4 0.1108 -0.0254 -0.0359
C5 0.0013 0.0605 0.0323
O6 0.0016 0.1913 -0.0196
C7 0.0256 0.0657 0.1788
N8 0.0473 0.0687 0.2923
C9 -0.1345 -0.0021 0.0060
C10 -0.2147 0.0461 -0.0969
C11 -0.3358 -0.0163 -0.1253
C12 -0.3771 -0.1267 -0.0518
C13 -0.2969 -0.1746 0.0513
C14 -0.1762 -0.1124 0.0803
H15 0.3913 0.1646 -0.1087
H16 0.2330 0.1460 -0.2025
H17 0.4292 0.0420 0.0918
H18 0.2834 0.0113 0.1871
H19 0.3510 -0.1165 0.0878
H20 0.0808 -0.0320 -0.1405
H21 0.1071 -0.1256 0.0068
H22 0.0937 0.2195 -0.0250
H23 -0.1828 0.1326 -0.1530
H24 -0.3981 0.0222 -0.2049
H25 -0.4711 -0.1748 -0.0741
H26 -0.3287 -0.2598 0.1096
H27 -0.1151 -0.1490 0.1619

Bonds of each atom but hydrogen, with their lengths:
C1: C2 0.1339, H15 0.1081, H16 0.1082
C2: C1 0.1339, C3 0.1500, C4 0.1506
C3: C2 0.1500, H17 0.1088, H18 0.1089, H19 0.1091
C4: C2 0.1506, C5 0.1550, H20 0.1090, H21 0.1090
C5: C4 0.1550, O6 0.1407, C7 0.1486, C9 0.1518
O6: C5 0.1407, H22 0.0965
C7: C5 0.1486, N8 0.1156
N8: C7 0.1156
C9: C5 0.1518, C10 0.1391, C14 0.1394
C10: C9 0.1391, C11 0.1392, H23 0.1079
C11: C10 0.1392, C12 0.1389, H24 0.1082
C12: C11 0.1389, C13 0.1391, H25 0.1079
C13: C12 0.1391, C14 0.1388, H26 0.1080
C14: C9 0.1394, C13 0.1388, H27 0.1083

Double bond: C1=C2
Triple bond: C7#N8
Aromatic bonds: C9:C10, C9:C14, C10:C11, C11:C12, C12:C13, C13:C14

SMILES: C=C(C)C[C@](O)(C#N)c1ccccc1

atom x y z
C1 0.3801 -0.1511 -0.1403
C2 0.2368 -0.1151 -0.1132
C3 0.1709 -0.1622 0.0001
C4 0.0391 -0.1264 0.0265
C5 -0.0299 -0.0423 -0.0602
C6 -0.1734 -0.0014 -0.0315
C7 -0.2576 -0.0379 -0.1520
O8 -0.3171 0.0413 -0.2206
C9 -0.1859 0.1438 0.0032
C10 -0.1694 0.1913 0.1258
O11 -0.1378 0.1038 0.2292
C12 -0.1416 0.1562 0.3531
F13 -0.1082 0.0615 0.4384
F14 -0.2629 0.2016 0.3850
F15 -0.0569 0.2583 0.3674
C16 0.0352 0.0048 -0.1743
C17 0.1667 -0.0313 -0.2001
H18 0.4085 -0.2418 -0.0872
H19 0.4468 -0.0712 -0.1077
H20 0.3971 -0.1668 -0.2466
H21 0.2231 -0.2276 0.0688
H22 -0.0101 -0.1633 0.1156
H23 -0.2087 -0.0628 0.0518
H24 -0.2585 -0.1458 -0.1759
H25 -0.2088 0.2139 -0.0757
H26 -0.1765 0.2955 0.1528
H27 -0.0171 0.0699 -0.2432
H28 0.2157 0.0057 -0.2893

Bonds of each atom but hydrogen, with their lengths:
C1: C2 0.1502, H18 0.1089, H19 0.1091, H20 0.1088
C2: C1 0.1502, C3 0.1393, C17 0.1396
C3: C2 0.1393, C4 0.1391, H21 0.1083
C4: C3 0.1391, C5 0.1391, H22 0.1083
C5: C4 0.1391, C6 0.1519, C16 0.1396
C6: C5 0.1519, C7 0.1515, C9 0.1498, H23 0.1093
C7: C6 0.1515, O8 0.1205, H24 0.1105
O8: C7 0.1205
C9: C6 0.1498, C10 0.1325, H25 0.1080
C10: C9 0.1325, O11 0.1391, H26 0.1079
O11: C10 0.1391, C12 0.1346
C12: O11 0.1346, F13 0.1318, F14 0.1334, F15 0.1334
F13: C12 0.1318
F14: C12 0.1334
F15: C12 0.1334
C16: C5 0.1396, C17 0.1388, H27 0.1083
C17: C2 0.1396, C16 0.1388, H28 0.1083

Double bonds: C7=O8, C9=C10
Aromatic bonds: C2:C3, C2:C17, C3:C4, C4:C5, C5:C16, C16:C17

SMILES: Cc1ccc([C@H](C=O)/C=C\OC(F)(F)F)cc1

atom x y z
N1 0.4590 0.2671 0.2915
C2 0.3774 0.2087 0.2337
C3 0.2766 0.1361 0.1622
C4 0.1951 0.0448 0.2295
C5 0.0980 -0.0253 0.1599
C6 0.0808 -0.0057 0.0228
C7 -0.0273 -0.0764 -0.0529
N8 -0.0685 -0.2072 -0.0005
C9 -0.2020 -0.1765 0.0042
O10 -0.3008 -0.2431 0.0205
C11 -0.1740 -0.0290 -0.0287
C12 -0.2510 0.0254 -0.1471
N13 -0.2464 -0.0700 -0.2577
C14 0.1630 0.0852 -0.0436
C15 0.2604 0.1563 0.0251
H16 0.2088 0.0293 0.3356
H17 0.0353 -0.0967 0.2115
H18 -0.0055 -0.0792 -0.1597
H19 -0.0258 -0.2976 -0.0141
H20 -0.1830 0.0357 0.0584
H21 -0.2048 0.1187 -0.1799
H22 -0.3525 0.0493 -0.1139
H23 -0.2817 -0.0276 -0.3423
H24 -0.3065 -0.1488 -0.2372
H25 0.1510 0.1000 -0.1502
H26 0.3242 0.2265 -0.0266

Bonds of each atom but hydrogen, with their lengths:
N1: C2 0.1158
C2: N1 0.1158, C3 0.1433
C3: C2 0.1433, C4 0.1397, C15 0.1395
C4: C3 0.1397, C5 0.1385, H16 0.1081
C5: C4 0.1385, C6 0.1396, H17 0.1081
C6: C5 0.1396, C7 0.1497, C14 0.1394
C7: C6 0.1497, N8 0.1468, C11 0.1561, H18 0.1090
N8: C7 0.1468, C9 0.1371, H19 0.1009
C9: N8 0.1371, O10 0.1203, C11 0.1537
O10: C9 0.1203
C11: C7 0.1561, C9 0.1537, C12 0.1514, H20 0.1089
C12: C11 0.1514, N13 0.1461, H21 0.1092, H22 0.1094
N13: C12 0.1461, H23 0.1010, H24 0.1012
C14: C6 0.1394, C15 0.1388, H25 0.1083
C15: C3 0.1395, C14 0.1388, H26 0.1080

Double bond: C9=O10
Triple bond: N1#C2
Aromatic bonds: C3:C4, C3:C15, C4:C5, C5:C6, C6:C14, C14:C15

SMILES: N#Cc1ccc([C@H]2NC(=O)[C@@H]2CN)cc1

atom x y z
C1 0.0876 0.1542 -0.2966
C2 0.0921 0.0720 -0.1759
C3 0.0958 0.0038 -0.0765
C4 0.0965 -0.0770 0.0459
C5 0.0779 0.0111 0.1704
C6 -0.0708 0.0468 0.1658
C7 -0.1405 -0.0781 0.1068
S8 -0.2675 -0.0385 -0.0170
C9 -0.0267 -0.1685 0.0543
H10 0.1210 0.0976 -0.3833
H11 0.1516 0.2417 -0.2863
H12 -0.0139 0.1888 -0.3158
H13 0.1890 -0.1344 0.0503
H14 0.1005 -0.0486 0.2589
H15 0.1426 0.0986 0.1704
H16 -0.1113 0.0738 0.2632
H17 -0.0860 0.1317 0.0993
H18 -0.1971 -0.1305 0.1836
H19 -0.1835 0.0184 -0.1044
H20 -0.0062 -0.2469 0.1273
H21 -0.0515 -0.2157 -0.0405

Bonds of each atom but hydrogen, with their lengths:
C1: C2 0.1461, H10 0.1088, H11 0.1089, H12 0.1089
C2: C1 0.1461, C3 0.1206
C3: C2 0.1206, C4 0.1467
C4: C3 0.1467, C5 0.1536, C9 0.1537, H13 0.1090
C5: C4 0.1536, C6 0.1530, H14 0.1091, H15 0.1088
C6: C5 0.1530, C7 0.1547, H16 0.1089, H17 0.1089
C7: C6 0.1547, S8 0.1817, C9 0.1545, H18 0.1088
S8: C7 0.1817, H19 0.1339
C9: C4 0.1537, C7 0.1545, H20 0.1091, H21 0.1088

Triple bond: C2#C3

SMILES: CC#C[C@H]1CC[C@@H](S)C1